## Conformers of C[C@H](c1nnc[nH]1)[C@H]1[C@@H]2CC[C@H]([N+](=O)[O-])[C@H](N)[C@H]2CCN1CN, calculated (gas phase, atoms numbered as in the SMILES, hydrogens last, ±0.004 eV)

conformer: shape | energy above the lowest (eV)
1: C1-C2-C3-N4 -34°; C1-C2-C8-C9 82°; C11-C12-N13-O14 168°; C12-C16-N17-H38 -52°; C20-N21-C22-N23 127°; hydrogen bond N7-H···N23 2.06 Å | 0.000
2: C1-C2-C3-N4 -16°; C1-C2-C8-C9 82°; C11-C12-N13-O14 -108°; C12-C16-N17-H38 163°; C20-N21-C22-N23 70°; hydrogen bond N17-H···O14 2.28 Å | 0.087
3: C1-C2-C3-N4 -17°; C1-C2-C8-C9 82°; C11-C12-N13-O14 -91°; C12-C16-N17-H38 -65°; C20-N21-C22-N23 -70° | 0.101
4: C1-C2-C3-N4 -19°; C1-C2-C8-C9 80°; C11-C12-N13-O14 120°; C12-C16-N17-H38 62°; C20-N21-C22-N23 -59° | 0.169